Calculated bonds broken and formed (gas phase, 298.15 K, bond dissociation enthalpies in kJ/mol, machine-learned potential, ±2 kJ/mol):

c1nnc2nscc2n1 + chlorine (ClCl) → Clc1snc2nncnc12 + hydrogen chloride (Cl); broken C-H in c1nnc2nscc2n1 494, Cl-Cl in chlorine (ClCl) 242; formed C-Cl in Clc1snc2nncnc12 404, H-Cl in hydrogen chloride (Cl) 431; ΔH 736 - 835 = -99 kJ/mol